Bond lengths and angles of CCN(C)[C@H](CCC(F)(F)F)CO[C@H]1CCC[C@H]2CCS[C@@H]2CC1, computed (isolated molecules, atoms numbered as in the SMILES, hydrogens last):

| bond | length (Å) |
| --- | --- |
| C1-C2 | 1.520 |
| C2-N3 | 1.463 |
| N3-C4 | 1.457 |
| N3-C5 | 1.469 |
| C5-C6 | 1.530 |
| C6-C7 | 1.522 |
| C7-C8 | 1.500 |
| C8-F9 | 1.340 |
| C8-F10 | 1.343 |
| C8-F11 | 1.341 |
| C5-C12 | 1.531 |
| C12-O13 | 1.409 |
| O13-C14 | 1.424 |
| C14-C15 | 1.520 |
| C15-C16 | 1.526 |
| C16-C17 | 1.531 |
| C17-C18 | 1.534 |
| C18-C19 | 1.526 |
| C19-C20 | 1.524 |
| C20-S21 | 1.825 |
| S21-C22 | 1.828 |
| C22-C23 | 1.525 |
| C23-C24 | 1.537 |
| C24-C14 | 1.532 |
| C22-C18 | 1.530 |
| C1-H25 | 1.089 |
| C1-H26 | 1.089 |
| C1-H27 | 1.088 |
| C2-H28 | 1.086 |
| C2-H29 | 1.103 |
| C4-H30 | 1.085 |
| C4-H31 | 1.086 |
| C4-H32 | 1.102 |
| C5-H33 | 1.104 |
| C6-H34 | 1.087 |
| C6-H35 | 1.088 |
| C7-H36 | 1.089 |
| C7-H37 | 1.090 |
| C12-H38 | 1.091 |
| C12-H39 | 1.099 |
| C14-H40 | 1.100 |
| C15-H41 | 1.092 |
| C15-H42 | 1.091 |
| C16-H43 | 1.091 |
| C16-H44 | 1.093 |
| C17-H45 | 1.093 |
| C17-H46 | 1.091 |
| C18-H47 | 1.096 |
| C19-H48 | 1.093 |
| C19-H49 | 1.091 |
| C20-H50 | 1.088 |
| C20-H51 | 1.087 |
| C22-H52 | 1.095 |
| C23-H53 | 1.092 |
| C23-H54 | 1.091 |
| C24-H55 | 1.090 |
| C24-H56 | 1.091 |

| angle | value (degrees) |
| --- | --- |
| C1-C2-N3 | 113.2 |
| C2-N3-C4 | 109.7 |
| C2-N3-C5 | 111.3 |
| C4-N3-C5 | 111.2 |
| N3-C5-C6 | 112.2 |
| N3-C5-C12 | 109.6 |
| C6-C5-C12 | 110.2 |
| C5-C6-C7 | 112.5 |
| C6-C7-C8 | 112.1 |
| C7-C8-F9 | 111.6 |
| C7-C8-F10 | 112.1 |
| C7-C8-F11 | 112.2 |
| F9-C8-F10 | 106.8 |
| F9-C8-F11 | 106.9 |